## Deprotonation enthalpies, computed (isolated molecules, 298.15 K, from a machine-learned potential, ±2 kJ/mol)

### O=C1NC(CF)C1c1ccc(Cl)cc1

ion formed	atom	deprotonation enthalpy (kJ/mol)
O=C1[N-]C(CF)C1c1ccc(Cl)cc1	N	1438
O=C1NC(CF)[C-]1c1ccc(Cl)cc1	C	1445

### O=CC(NC(=O)c1ccccc1)c1ccccc1

ion formed	atom	deprotonation enthalpy (kJ/mol)
O=C[C-](NC(=O)c1ccccc1)c1ccccc1	C	1421
O=CC([N-]C(=O)c1ccccc1)c1ccccc1	N	1430

### CC(C)(C)C1(Oc2nnon2)CC(C(N)=O)CCC1CCO

ion formed	atom	deprotonation enthalpy (kJ/mol)
CC(C)(C)C1(Oc2nnon2)CC(C([NH-])=O)CCC1CCO	N	1486
CC(C)(C)C1(Oc2nnon2)CC(C(N)=O)CCC1CC[O-]	O	1516
CC(C)(C)C1(Oc2nnon2)C[C-](C(N)=O)CCC1CCO	C	1524

### C[Si](C)(C)C(=O)CC(=O)F

ion formed	atom	deprotonation enthalpy (kJ/mol)
C[Si](C)(C)C(=O)[CH-]C(=O)F	C	1371

### O=C(CS)c1ccccc1

ion formed	atom	deprotonation enthalpy (kJ/mol)
O=C(C[S-])c1ccccc1	S	1429
O=C([CH-]S)c1ccccc1	C	1460

### NC(=O)c1nc(O)co1

ion formed	atom	deprotonation enthalpy (kJ/mol)
NC(=O)c1nc([O-])co1	O	1420
[NH-]C(=O)c1nc(O)co1	N	1476

### CN(C)CC(=O)N(C)CCl

ion formed	atom	deprotonation enthalpy (kJ/mol)
CN(C)[CH-]C(=O)N(C)CCl	C	1518

### C=CCNCCc1ccccc1

ion formed	atom	deprotonation enthalpy (kJ/mol)
C=CC[N-]CCc1ccccc1	N	1601

### O=C(O)c1cccc2cc(C(F)(F)F)[nH]c12

ion formed	atom	deprotonation enthalpy (kJ/mol)
O=C(O)c1cccc2cc(C(F)(F)F)[n-]c12	N	1359
O=C([O-])c1cccc2cc(C(F)(F)F)[nH]c12	O	1378